Calculated conformers (gas phase, atoms numbered as in the SMILES, hydrogens last, machine-learned potential, ±0.004 eV)

CN(C)[C@H]1C[C@@](C)(OC(=O)c2ccccc2)C[C@H]1C(F)(F)F:

conformer: shape | energy above the lowest (eV)
- 1: C1-N2-C4-C5 51°; C5-C6-O8-C9 -57°; C6-O8-C9-O10 -3°; O8-C9-C11-C12 175°; C17-C18-C19-F20 67° | 0.000
- 2: C1-N2-C4-C5 50°; C5-C6-O8-C9 -57°; C6-O8-C9-O10 -1°; O8-C9-C11-C12 -7°; C17-C18-C19-F20 -172° | 0.001
- 3: C1-N2-C4-C5 52°; C5-C6-O8-C9 175°; C6-O8-C9-O10 2°; O8-C9-C11-C12 5°; C17-C18-C19-F20 63° | 0.031
- 4: C1-N2-C4-C5 47°; C5-C6-O8-C9 172°; C6-O8-C9-O10 -2°; O8-C9-C11-C12 178°; C17-C18-C19-F20 -55° | 0.031

CN(C)[C@H]1C[C@H](/C=C/NO)[C@@H](/C=N/O)[C@@]2(CO)CCCC[C@]12NO:

- 1: C1-N2-C4-C5 -24°; C5-C6-C7-C8 125°; C7-C8-N9-O10 -17°; C8-N9-O10-H38 121°; C6-C11-C12-N13 -123°; hydrogen bond N23-H···N2 2.14 Å | 0.000
- 2: C1-N2-C4-C5 93°; C5-C6-C7-C8 -6°; C7-C8-N9-O10 -131°; C8-N9-O10-H38 -128°; C6-C11-C12-N13 16°; hydrogen bond O24-H···N2 1.89 Å | 0.003
- 3: C1-N2-C4-C5 -27°; C5-C6-C7-C8 -1°; C7-C8-N9-O10 -131°; C8-N9-O10-H38 -128°; C6-C11-C12-N13 -107°; hydrogen bond O24-H···N2 1.91 Å | 0.029
- 4: C1-N2-C4-C5 88°; C5-C6-C7-C8 148°; C7-C8-N9-O10 17°; C8-N9-O10-H38 -118°; C6-C11-C12-N13 -123°; N2 on C4 equatorial; C7 on C6 axial; C12 on C11 axial; C16 on C15 axial; C18 on C15 equatorial; C21 on C22 equatorial; N23 on C22 axial; C11 on C15 equatorial; C16 on C15 axial; N23 on C22 axial; C4 on C22 equatorial | 0.071
- 5: C1-N2-C4-C5 -46°; C5-C6-C7-C8 -131°; C7-C8-N9-O10 18°; C8-N9-O10-H38 -121°; C6-C11-C12-N13 -119° | 0.197